Conformers, computed (gas phase, atoms numbered as in the SMILES, hydrogens last, from a machine-learned potential, ±0.004 eV):

**C[C@H]1COCCC[C@H](C(=O)[C@@H]2C[C@H](N)CN2)[C@H]1O**

| conformer | shape | energy above the lowest (eV) |
| --- | --- | --- |
| 1 | C7-C8-C9-O10 10°; C8-C9-C11-C12 -63°; C12-C13-N14-H36 58°; C8-C17-O18-H42 72°; hydrogen bond N16-H···O10 2.11 Å; hydrogen bond O18-H···O4 1.95 Å | 0.000 |
| 2 | C7-C8-C9-O10 -129°; C8-C9-C11-C12 -96°; C12-C13-N14-H36 178°; C8-C17-O18-H42 72°; hydrogen bond O18-H···O4 2.00 Å | 0.027 |
| 3 | C7-C8-C9-O10 -71°; C8-C9-C11-C12 -165°; C12-C13-N14-H36 -179°; C8-C17-O18-H42 68° | 0.072 |
| 4 | C7-C8-C9-O10 -80°; C8-C9-C11-C12 -165°; C12-C13-N14-H36 -178°; C8-C17-O18-H42 -157° | 0.103 |
| 5 | C7-C8-C9-O10 -70°; C8-C9-C11-C12 -59°; C12-C13-N14-H36 65°; C8-C17-O18-H42 -89° | 0.125 |

**C[C@H]1COCCC[C@@H](C(=O)[C@H]2C[C@H](N)CN2)[C@@H]1O**

| conformer | shape | energy above the lowest (eV) |
| --- | --- | --- |
| 1 | C7-C8-C9-O10 57°; C8-C9-C11-C12 63°; C12-C13-N14-H36 176°; C8-C17-O18-H42 167° | 0.000 |
| 2 | C7-C8-C9-O10 47°; C8-C9-C11-C12 66°; C12-C13-N14-H36 -68°; C8-C17-O18-H42 165° | 0.008 |
| 3 | C7-C8-C9-O10 123°; C8-C9-C11-C12 98°; C12-C13-N14-H36 176°; C8-C17-O18-H42 70°; hydrogen bond N16-H···O10 2.20 Å; hydrogen bond O18-H···O10 2.04 Å | 0.053 |
| 4 | C7-C8-C9-O10 70°; C8-C9-C11-C12 65°; C12-C13-N14-H36 174°; C8-C17-O18-H42 -64° | 0.061 |
| 5 | C7-C8-C9-O10 -113°; C8-C9-C11-C12 103°; C12-C13-N14-H36 -68°; C8-C17-O18-H42 -62°; hydrogen bond N16-H···O10 2.27 Å | 0.087 |

**COc1cscc1F**

| conformer | shape | energy above the lowest (eV) |
| --- | --- | --- |
| 1 | C1-O2-C3-C4 -1° | 0.000 |
| 2 | C1-O2-C3-C4 -179° | 0.135 |